## Computed geometry (gas phase, Å, at the energy minimum)

26
C10H10N2O4
H 0.30 -2.63 0.42
O 4.93 -2.12 1.34
H 3.18 1.32 1.15
C 3.06 -0.81 1.04
H 2.73 -2.91 0.88
C 0.92 -1.77 0.58
H -3.85 0.62 -3.10
N 4.49 -0.98 1.31
O 5.15 0.03 1.48
H -2.42 1.11 -4.07
O -3.73 1.54 -0.65
C -2.99 1.29 -3.16
N -1.62 1.00 0.11
H -1.56 0.69 2.22
H 0.74 1.61 0.68
C 1.17 0.63 0.74
C 0.36 -0.49 0.54
H -3.33 2.32 -3.11
O -2.08 1.02 -2.09
H -3.02 -0.05 1.38
C 2.53 0.47 1.00
C 2.28 -1.94 0.84
C -2.00 0.30 1.31
C -1.09 -0.34 0.30
H -1.55 -1.13 -0.29
C -2.60 1.20 -0.87

Structure: COC(=O)N1C[C@@H]1c1ccc([N+](=O)[O-])cc1

22
C8H13F
C 0.65 0.31 -0.30
H 1.76 -0.20 2.50
H 1.81 -1.49 -0.20
C 1.74 -0.55 0.33
C -1.68 0.57 -0.33
H 2.72 -0.08 0.33
C -1.17 0.80 -1.77
H -1.77 0.20 -2.45
C 0.32 0.38 -1.78
H 1.32 -1.83 2.06
H -1.30 1.85 -2.06
H -1.81 1.51 0.21
H 0.74 1.33 0.09
H -0.43 0.61 2.23
H -0.92 -1.08 2.32
C -0.30 -0.37 1.78
C 1.20 -0.79 1.78
F -2.93 -0.04 -0.35
C -0.62 -0.29 0.29
H 0.44 -0.61 -2.23
H -0.73 -1.30 -0.12
H 0.95 1.08 -2.34

Structure: F[C@@H]1CC[C@@H]2CCC[C@H]21

22
C8H13F
H -2.16 0.96 -0.09
H -1.65 1.62 1.46
H -1.14 -1.75 1.77
H 0.34 0.19 1.45
H 0.04 -3.05 -0.42
H -0.92 2.72 -1.05
H -0.38 -0.16 -1.45
H -1.73 -1.59 0.12
C 0.37 -0.00 -0.65
H 2.15 -0.98 0.04
C -1.29 1.22 0.52
F 1.92 1.64 0.06
C -0.38 2.23 -0.24
H 0.92 -2.69 1.04
C 0.36 -2.24 0.22
H 1.14 1.73 -1.78
C 1.26 -1.23 -0.55
C -0.39 -0.00 0.66
C -0.86 -1.44 0.76
H 1.59 -1.61 -1.51
C 0.82 1.43 -0.78
H -0.00 3.01 0.42

Structure: F[C@@H]1CC[C@H]2CCC[C@@H]21

18
C5H9NO3
H -3.35 -0.88 0.36
H -3.93 0.73 0.88
C 1.72 -0.64 -1.69
H 3.13 -0.63 0.40
O -2.01 0.70 0.26
H 0.33 1.74 0.00
O -0.74 -1.12 0.65
C -3.10 0.03 0.90
C 2.24 -0.05 0.63
H 2.54 0.94 0.99
H 2.67 -1.19 -1.61
N 1.45 0.08 -0.58
H -2.83 -0.23 1.92
O 1.03 -0.68 -2.69
C -0.88 -0.01 0.20
C 0.20 0.79 -0.51
H 1.67 -0.56 1.41
H -0.14 0.99 -1.53

Structure: COC(=O)CN(C)C=O

10
C3H3FN2O
N -2.93 -0.42 0.58
H 1.16 -1.21 -0.42
H 1.77 1.74 1.34
H 0.75 0.09 -1.55
C -1.80 -0.19 0.44
C -0.41 0.08 0.24
O 1.47 1.08 0.71
F -0.50 -1.48 -1.52
N 0.13 0.94 1.03
C 0.34 -0.63 -0.85

Structure: N#C/C(CF)=N/O

10
C3H3FN2O
C -0.35 -1.44 -0.19
O 1.31 -0.71 1.65
F -0.27 0.81 -2.15
N 0.81 0.34 0.92
C -0.66 0.99 -0.84
H -0.33 1.97 -0.50
H -1.74 0.91 -0.80
N -0.66 -2.54 -0.38
C -0.02 -0.06 0.02
H 1.91 -0.28 2.27

Structure: N#C/C(CF)=N\O